**Calculated enthalpies of homolysis (isolated molecules, 298.15 K, some bonds left out, ±0.6 kcal/mol)**

COC(=O)C1CCCC(SC)N1:

bond: radicals formed | enthalpy of homolysis (kcal/mol)
C-O: C[O] + CSC1CCCC([C]=O)N1 | 100.2
C-C: CO[C]=O + CSC1CCC[CH]N1 | 87.0
C-S: COC(=O)C1CCC[CH]N1 + C[S] | 68.1
C-S: COC(=O)C1CCCC([S])N1 + [CH3] | 74.2
C-H: [CH2]OC(=O)C1CCCC(SC)N1 + [H] | 100.2
C-H: COC(=O)C1[CH]CCC(SC)N1 + [H] | 101.1
C-H: COC(=O)C1C[CH]CC(SC)N1 + [H] | 99.0
C-H: COC(=O)C1CC[CH]C(SC)N1 + [H] | 99.9
C-H: COC(=O)C1CCC[C](SC)N1 + [H] | 90.1
C-H: [CH2]SC1CCCC(C(=O)OC)N1 + [H] | 93.9
N-H: COC(=O)C1CCCC(SC)[N]1 + [H] | 98.1

COC(=O)C1CCCC([N+](=O)[O-])N1:

C-O: [CH3] + [O]C(=O)C1CCCC([N+](=O)[O-])N1 | 89.1
C-O: C[O] + O=[C]C1CCCC([N+](=O)[O-])N1 | 100.9
C-C: CO[C]=O + O=[N+]([O-])C1CCC[CH]N1 | 87.4
C-H: [CH2]OC(=O)C1CCCC([N+](=O)[O-])N1 + [H] | 100.4
C-H: COC(=O)C1[CH]CCC([N+](=O)[O-])N1 + [H] | 103.6
C-H: COC(=O)C1C[CH]CC([N+](=O)[O-])N1 + [H] | 102.5
N-H: COC(=O)C1CCCC([N+](=O)[O-])[N]1 + [H] | 102.9
C-N: COC(=O)C1CCC[CH]N1 + O=[N+][O-] | 59.2